# Calculated tautomers (gas phase, 298.15 K, ±2 kJ/mol)

| tautomer A | tautomer B | ΔH (A to B) (kJ/mol) | ΔG (A to B) (kJ/mol) | B at equilibrium (%) |
| --- | --- | --- | --- | --- |
| C=CN1CCC(Cc2ccccc2)C=C1O | C=CN1CCC(Cc2ccccc2)CC1=O | -94 | -92 | >99 |
| C=CN1CCC(Cl)C=C1O | C=CN1CCC(Cl)CC1=O | -82 | -81 | >99 |
| C=CN1CCC(N(C)C)C=C1O | C=CN1CCC(N(C)C)CC1=O | -92 | -92 | >99 |
| C=CN1CCC(SC)C=C1O | C=CN1CCC(SC)CC1=O | -85 | -85 | >99 |
| C=CN1CCC(c2ccccc2)C=C1O | C=CN1CCC(c2ccccc2)CC1=O | -91 | -89 | >99 |
| C=CN1CCCC=C1O | C=CN1CCCCC1=O | -94 | -92 | >99 |